## Calculated geometry (isolated molecules, Å, at the energy minimum)

14
C4H8BrN
H -1.77 0.31 0.61
C 1.03 0.36 0.25
Br 0.07 3.10 0.65
H -1.32 1.32 -0.77
H 1.01 -2.09 -0.38
H 1.89 -0.29 0.39
C -1.34 0.30 -0.40
N -0.00 -0.27 -0.41
H -1.97 -0.30 -1.05
H -0.42 -2.06 0.66
C -0.00 -1.71 -0.29
H 2.18 1.86 1.14
H -0.60 -2.14 -1.10
C 1.23 1.61 0.70
SMILES: CN(C)/C=C\Br

34
C10H22N2
H 0.40 0.89 -2.29
C 0.18 1.49 -1.42
H -0.03 -1.62 0.99
H -1.75 -0.23 -0.62
H -0.86 1.80 -1.44
H 0.80 2.39 -1.45
C -0.10 1.23 0.97
H 3.88 -1.41 -0.81
H -4.41 2.13 -0.02
N -2.44 1.54 0.27
H 1.41 -1.55 2.01
C 1.77 0.16 -0.12
C -2.67 0.19 -0.22
H -1.60 2.07 2.14
C 1.02 -1.92 1.07
C 1.24 -1.91 -1.42
H 3.37 -2.88 0.02
C -1.37 1.63 1.18
H 2.26 0.53 0.80
C 3.28 -1.80 0.02
H -3.42 0.21 -1.01
H -3.47 3.17 1.05
C -3.66 2.14 0.77
H 2.36 0.53 -0.96
H 1.26 -3.00 -1.43
H 1.06 -3.01 1.08
N 0.43 0.71 -0.21
C 1.82 -1.37 -0.11
H 1.82 -1.55 -2.27
H 0.21 -1.58 -1.54
H 0.58 1.30 1.81
H -3.03 -0.48 0.58
H 3.71 -1.42 0.95
H -4.06 1.60 1.64
SMILES: CN(C)/C=C\N(C)CC(C)(C)C

29
C8H18N2O
H -0.48 -2.75 -1.97
H -1.46 -1.37 -2.53
O 0.44 2.05 -1.14
C -0.83 -1.74 -1.72
H 0.00 -1.25 3.38
H 1.33 1.66 0.69
H 1.59 -1.75 -2.93
H 1.41 -1.40 1.64
H -2.26 0.45 1.26
H 1.91 -0.04 -2.58
C -0.78 1.98 0.96
C 0.53 2.26 0.25
H 0.52 -0.48 -3.57
C 1.06 -1.18 -0.37
H 0.80 3.31 0.38
H -1.56 2.63 0.54
H -0.69 2.25 2.02
H -1.33 0.28 -0.22
C -0.38 -0.33 2.94
N -0.42 -0.46 1.50
H 0.27 1.10 -1.29
N 0.29 -0.82 -1.52
C 0.71 -1.00 0.92
C 1.13 -0.78 -2.71
C -1.25 0.54 0.83
H 2.01 -1.68 -0.55
H 0.25 0.50 3.29
H -1.42 -1.80 -0.81
H -1.39 -0.17 3.31
SMILES: CN(C)/C=C\N(C)CCCO

27
C7H16N2OS
H 3.98 -0.36 -3.00
N -2.65 0.15 -0.01
H -2.41 2.25 0.19
H -1.45 -1.28 0.92
H 0.69 -2.17 0.84
N 0.98 -0.06 0.89
C -2.67 1.48 -0.56
C 3.67 0.15 -2.09
C 2.10 0.26 0.08
H 2.01 -1.59 1.85
S 2.20 -0.70 -1.49
H -1.97 1.55 -1.39
C -3.75 -0.11 0.90
C -0.26 0.39 0.41
H 3.03 0.04 0.60
H 0.34 -1.36 2.38
C 1.00 -1.37 1.52
H -3.67 1.69 -0.93
H -0.21 1.38 -0.03
H 2.07 1.32 -0.21
H -3.72 0.55 1.79
H 4.46 0.07 -1.34
H -3.71 -1.14 1.24
C -1.41 -0.29 0.48
O 2.62 -2.07 -1.11
H -4.70 0.06 0.39
H 3.44 1.19 -2.31
SMILES: CN(C)/C=C/N(C)C[S@@](C)=O

18
C5H8F3NO
N -0.16 1.22 0.46
H -2.11 0.68 0.07
F 0.76 -2.11 -1.53
C -0.40 2.50 -0.17
F 1.49 -3.35 0.08
H 1.41 0.04 1.18
C -1.09 -1.07 0.26
H 0.20 3.26 0.32
F -0.53 -3.58 -0.65
H -1.99 -1.66 0.14
O 0.06 -1.80 0.56
H 1.58 0.49 -0.52
C 1.24 0.83 0.47
C -1.13 0.27 0.24
H -0.14 2.49 -1.24
H 1.83 1.70 0.76
H -1.45 2.77 -0.07
C 0.43 -2.69 -0.37
SMILES: CN(C)/C=C\OC(F)(F)F

19
C5H11NOS
C 3.09 -1.11 -0.71
H -1.62 -0.26 2.04
H -2.90 -0.89 0.98
H 2.44 -1.31 -1.56
H -3.36 0.86 -0.53
C -1.84 -0.68 1.06
C -2.38 1.28 -0.30
H 0.12 1.23 -0.91
H 4.12 -0.96 -1.03
H -1.30 -1.63 0.96
H -2.03 1.84 -1.16
S 2.54 0.42 0.06
O 2.41 1.41 -1.04
H 0.82 -0.83 1.28
C -0.12 0.48 -0.17
H -2.49 1.97 0.55
H 3.04 -1.92 0.02
N -1.45 0.21 -0.01
C 0.91 -0.11 0.47
SMILES: CN(C)/C=C/[S@@](C)=O